Effects of one substituent, computed (isolated molecules, 298.15 K, ±0.6 kcal/mol)

Hydrolysis of the C(=O)-O bond with O:

| substituent | molecule | product | reaction enthalpy (kcal/mol) |
| --- | --- | --- | --- |
| propargyl | C#CCCC(=O)OC(=O)CCCl | C#CCCC(=O)O + O=C(O)CCCl | -11.1 |
| fluoromethyl | O=C(CCF)OC(=O)CCCl | O=C(O)CCCl + O=C(O)CCF | -11.0 |
| H | CC(=O)OC(=O)CCCl | CC(=O)O + O=C(O)CCCl | -10.7 |
| cyclopropyl | O=C(CCCl)OC(=O)CC1CC1 | O=C(O)CC1CC1 + O=C(O)CCCl | -10.4 |
| chloro | O=C(CCl)OC(=O)CCCl | O=C(O)CCCl + O=C(O)CCl | -9.9 |
| methylsulfonyl | CS(=O)(=O)CC(=O)OC(=O)CCCl | CS(=O)(=O)CC(=O)O + O=C(O)CCCl | -9.6 |

Loss of hydrogen from the alcohol:

| substituent | molecule | product | reaction enthalpy (kcal/mol) |
| --- | --- | --- | --- |
| amino | CS(=O)(=O)COC(=O)C(N)O | CS(=O)(=O)COC(=O)C(N)=O + [H][H] | 5.6 |
| dimethylamino | CN(C)C(O)C(=O)OCS(C)(=O)=O | CN(C)C(=O)C(=O)OCS(C)(=O)=O + [H][H] | 7.0 |
| hydroxy | CS(=O)(=O)COC(=O)C(O)O | CS(=O)(=O)COC(=O)C(=O)O + [H][H] | 8.8 |
| methoxy | COC(O)C(=O)OCS(C)(=O)=O | COC(=O)C(=O)OCS(C)(=O)=O + [H][H] | 9.5 |
| methylthio | CSC(O)C(=O)OCS(C)(=O)=O | CSC(=O)C(=O)OCS(C)(=O)=O + [H][H] | 13.6 |
| fluoro | CS(=O)(=O)COC(=O)C(O)F | CS(=O)(=O)COC(=O)C(=O)F + [H][H] | 16.5 |
| mercapto | CS(=O)(=O)COC(=O)C(O)S | CS(=O)(=O)COC(=O)C(=O)S + [H][H] | 16.8 |
| acetamido | CC(=O)NC(O)C(=O)OCS(C)(=O)=O | CC(=O)NC(=O)C(=O)OCS(C)(=O)=O + [H][H] | 17.1 |
| acetoxy | CC(=O)OC(O)C(=O)OCS(C)(=O)=O | CC(=O)OC(=O)C(=O)OCS(C)(=O)=O + [H][H] | 19.0 |
| cyclopropyl | CS(=O)(=O)COC(=O)C(O)C1CC1 | CS(=O)(=O)COC(=O)C(=O)C1CC1 + [H][H] | 19.6 |
| chloro | CS(=O)(=O)COC(=O)C(O)Cl | CS(=O)(=O)COC(=O)C(=O)Cl + [H][H] | 20.5 |
| vinyl | C=CC(O)C(=O)OCS(C)(=O)=O | C=CC(=O)C(=O)OCS(C)(=O)=O + [H][H] | 20.8 |
| phenyl | CS(=O)(=O)COC(=O)C(O)c1ccccc1 | CS(=O)(=O)COC(=O)C(=O)c1ccccc1 + [H][H] | 20.9 |
| methyl | CC(O)C(=O)OCS(C)(=O)=O | CC(=O)C(=O)OCS(C)(=O)=O + [H][H] | 21.1 |
| bromo | CS(=O)(=O)COC(=O)C(O)Br | CS(=O)(=O)COC(=O)C(=O)Br + [H][H] | 21.1 |
| ethyl | CCC(O)C(=O)OCS(C)(=O)=O | CCC(=O)C(=O)OCS(C)(=O)=O + [H][H] | 21.5 |
| benzyl | CS(=O)(=O)COC(=O)C(O)Cc1ccccc1 | CS(=O)(=O)COC(=O)C(=O)Cc1ccccc1 + [H][H] | 21.5 |
| isopropyl | CC(C)C(O)C(=O)OCS(C)(=O)=O | CC(C)C(=O)C(=O)OCS(C)(=O)=O + [H][H] | 21.9 |
| tert-butyl | CC(C)(C)C(O)C(=O)OCS(C)(=O)=O | CC(C)(C)C(=O)C(=O)OCS(C)(=O)=O + [H][H] | 22.6 |
| ethynyl | C#CC(O)C(=O)OCS(C)(=O)=O | C#CC(=O)C(=O)OCS(C)(=O)=O + [H][H] | 22.9 |
| aminomethyl | CS(=O)(=O)COC(=O)C(O)CN | CS(=O)(=O)COC(=O)C(=O)CN + [H][H] | 25.8 |
| H | CS(=O)(=O)COC(=O)CO | CS(=O)(=O)COC(=O)C=O + [H][H] | 25.9 |
| cyano | CS(=O)(=O)COC(=O)C(O)C#N | CS(=O)(=O)COC(=O)C(=O)C#N + [H][H] | 27.8 |
| carbamoyl | CS(=O)(=O)COC(=O)C(O)C(N)=O | CS(=O)(=O)COC(=O)C(=O)C(N)=O + [H][H] | 28.2 |
| acetyl | CC(=O)C(O)C(=O)OCS(C)(=O)=O | CC(=O)C(=O)C(=O)OCS(C)(=O)=O + [H][H] | 28.7 |
| formyl | CS(=O)(=O)COC(=O)C(O)C=O | CS(=O)(=O)COC(=O)C(=O)C=O + [H][H] | 29.4 |
| methoxycarbonyl | COC(=O)C(O)C(=O)OCS(C)(=O)=O | COC(=O)C(=O)C(=O)OCS(C)(=O)=O + [H][H] | 30.5 |
| trifluoromethyl | CS(=O)(=O)COC(=O)C(O)C(F)(F)F | CS(=O)(=O)COC(=O)C(=O)C(F)(F)F + [H][H] | 30.7 |
| nitro | CS(=O)(=O)COC(=O)C(O)[N+](=O)[O-] | CS(=O)(=O)COC(=O)C(=O)[N+](=O)[O-] + [H][H] | 31.2 |
| carboxy | CS(=O)(=O)COC(=O)C(O)C(=O)O | CS(=O)(=O)COC(=O)C(=O)C(=O)O + [H][H] | 31.6 |
| methylsulfonyl | CS(=O)(=O)COC(=O)C(O)S(C)(=O)=O | CS(=O)(=O)COC(=O)C(=O)S(C)(=O)=O + [H][H] | 31.9 |

Proton affinity:

| substituent | molecule | product | proton affinity (kcal/mol) |
| --- | --- | --- | --- |
| cyano | CC(=O)Nc1cnc(C#N)nc1 | CC(=O)Nc1cnc(C#N)[nH+]c1 | 206.9 |
| nitro | CC(=O)Nc1cnc([N+](=O)[O-])nc1 | CC(=O)Nc1cnc([N+](=O)[O-])[nH+]c1 | 208.6 |
| fluoro | CC(=O)Nc1cnc(F)nc1 | CC(=O)Nc1cnc(F)[nH+]c1 | 210.1 |
| trifluoromethyl | CC(=O)Nc1cnc(C(F)(F)F)nc1 | CC(=O)Nc1cnc(C(F)(F)F)[nH+]c1 | 211.2 |
| chloro | CC(=O)Nc1cnc(Cl)nc1 | CC(=O)Nc1cnc(Cl)[nH+]c1 | 214.6 |
| bromo | CC(=O)Nc1cnc(Br)nc1 | CC(=O)Nc1cnc(Br)[nH+]c1 | 215.5 |
| methylsulfonyl | CC(=O)Nc1cnc(S(C)(=O)=O)nc1 | CC(=O)Nc1cnc(S(C)(=O)=O)[nH+]c1 | 216.4 |
| carboxy | CC(=O)Nc1cnc(C(=O)O)nc1 | CC(=O)Nc1cnc(C(=O)O)[nH+]c1 | 218.7 |
| mercapto | CC(=O)Nc1cnc(S)nc1 | CC(=O)Nc1cnc(S)[nH+]c1 | 218.9 |
| H | CC(=O)Nc1cncnc1 | CC(=O)Nc1cnc[nH+]c1 | 219.1 |
| formyl | CC(=O)Nc1cnc(C=O)nc1 | CC(=O)Nc1cnc(C=O)[nH+]c1 | 219.4 |
| hydroxy | CC(=O)Nc1cnc(O)nc1 | CC(=O)Nc1cnc(O)[nH+]c1 | 220.0 |
| ethynyl | C#Cc1ncc(NC(C)=O)cn1 | C#Cc1ncc(NC(C)=O)c[nH+]1 | 220.5 |
| acetoxy | CC(=O)Nc1cnc(OC(C)=O)nc1 | CC(=O)Nc1cnc(OC(C)=O)[nH+]c1 | 223.2 |
| methylthio | CSc1ncc(NC(C)=O)cn1 | CSc1ncc(NC(C)=O)c[nH+]1 | 223.4 |
| methyl | CC(=O)Nc1cnc(C)nc1 | CC(=O)Nc1cnc(C)[nH+]c1 | 223.9 |
| vinyl | C=Cc1ncc(NC(C)=O)cn1 | C=Cc1ncc(NC(C)=O)c[nH+]1 | 224.0 |
| amino | CC(=O)Nc1cnc(N)nc1 | CC(=O)Nc1cnc(N)[nH+]c1 | 224.0 |
| methoxy | COc1ncc(NC(C)=O)cn1 | COc1ncc(NC(C)=O)c[nH+]1 | 224.4 |
| acetyl | CC(=O)Nc1cnc(C(C)=O)nc1 | CC(=O)Nc1cnc(C(C)=O)[nH+]c1 | 224.5 |
| methoxycarbonyl | COC(=O)c1ncc(NC(C)=O)cn1 | COC(=O)c1ncc(NC(C)=O)c[nH+]1 | 224.7 |
| ethyl | CCc1ncc(NC(C)=O)cn1 | CCc1ncc(NC(C)=O)c[nH+]1 | 225.0 |
| phenyl | CC(=O)Nc1cnc(-c2ccccc2)nc1 | CC(=O)Nc1cnc(-c2ccccc2)[nH+]c1 | 225.3 |
| carbamoyl | CC(=O)Nc1cnc(C(N)=O)nc1 | CC(=O)Nc1cnc(C(N)=O)[nH+]c1 | 225.7 |
| hydroxymethyl | CC(=O)Nc1cnc(CO)nc1 | CC(=O)Nc1cnc(CO)[nH+]c1 | 225.7 |
| isopropyl | CC(=O)Nc1cnc(C(C)C)nc1 | CC(=O)Nc1cnc(C(C)C)[nH+]c1 | 225.9 |
| cyclopropyl | CC(=O)Nc1cnc(C2CC2)nc1 | CC(=O)Nc1cnc(C2CC2)[nH+]c1 | 226.8 |
| tert-butyl | CC(=O)Nc1cnc(C(C)(C)C)nc1 | CC(=O)Nc1cnc(C(C)(C)C)[nH+]c1 | 227.8 |
| benzyl | CC(=O)Nc1cnc(Cc2ccccc2)nc1 | CC(=O)Nc1cnc(Cc2ccccc2)[nH+]c1 | 229.5 |
| dimethylamino | CC(=O)Nc1cnc(N(C)C)nc1 | CC(=O)Nc1cnc(N(C)C)[nH+]c1 | 230.5 |
| acetamido | CC(=O)Nc1cnc(NC(C)=O)nc1 | CC(=O)Nc1cnc(NC(C)=O)[nH+]c1 | 231.4 |
| aminomethyl | CC(=O)Nc1cnc(CN)nc1 | CC(=O)Nc1cnc(CN)[nH+]c1 | 231.9 |